**Effects of one substituent (computed, gas phase, 298.15 K, ±2 kJ/mol)**

**Bond dissociation enthalpy**

substituent: molecule; product; bond dissociation enthalpy (kJ/mol)
dimethylamino: CN(C)CC(O)CF; CN(C)CC([O])CF + [H]; 446.7
tert-butyl: CC(C)(C)CC(O)CF; CC(C)(C)CC([O])CF + [H]; 448.6
methoxy: COCC(O)CF; COCC([O])CF + [H]; 448.7
diazomethyl: [N-]=[N+]=CCC(O)CF; [N-]=[N+]=CCC([O])CF + [H]; 450.1
amino: NCC(O)CF; NCC([O])CF + [H]; 450.2
cyclopropyl: OC(CF)CC1CC1; [O]C(CF)CC1CC1 + [H]; 450.4
phenyl: OC(CF)Cc1ccccc1; [O]C(CF)Cc1ccccc1 + [H]; 450.5
methyl: CCC(O)CF; CCC([O])CF + [H]; 451.8
ethyl: CCCC(O)CF; CCCC([O])CF + [H]; 452.3
isopropyl: CC(C)CC(O)CF; CC(C)CC([O])CF + [H]; 452.5
vinyl: C=CCC(O)CF; C=CCC([O])CF + [H]; 452.6
benzyl: OC(CF)CCc1ccccc1; [O]C(CF)CCc1ccccc1 + [H]; 452.7
acetyl: CC(=O)CC(O)CF; CC(=O)CC([O])CF + [H]; 453.0
H: CC(O)CF; CC([O])CF + [H]; 453.3
mercapto: OC(CF)CS; [O]C(CF)CS + [H]; 453.3
methylthio: CSCC(O)CF; CSCC([O])CF + [H]; 453.4
hydroxy: OCC(O)CF; [O]C(CO)CF + [H]; 453.6
nitrosooxy: O=NOCC(O)CF; [O]C(CF)CON=O + [H]; 454.4
peroxycarboxy: O=C(CC(O)CF)OO; [O]C(CF)CC(=O)OO + [H]; 455.4
fluoro: OC(CF)CF; [O]C(CF)CF + [H]; 455.5
chloro: OC(CF)CCl; [O]C(CF)CCl + [H]; 455.6
bromo: OC(CF)CBr; [O]C(CF)CBr + [H]; 455.6
cyano: N#CCC(O)CF; N#CCC([O])CF + [H]; 455.7
acetamido: CC(=O)NCC(O)CF; CC(=O)NCC([O])CF + [H]; 455.9
trifluoromethyl: OC(CF)CC(F)(F)F; [O]C(CF)CC(F)(F)F + [H]; 456.0
hydroxymethyl: OCCC(O)CF; [O]C(CF)CCO + [H]; 456.5
ethynyl: C#CCC(O)CF; C#CCC([O])CF + [H]; 456.5
acetoxy: CC(=O)OCC(O)CF; CC(=O)OCC([O])CF + [H]; 456.9
formyl: O=CCC(O)CF; [O]C(CF)CC=O + [H]; 457.7
methoxycarbonyl: COC(=O)CC(O)CF; COC(=O)CC([O])CF + [H]; 457.9
carboxy: O=C(O)CC(O)CF; [O]C(CF)CC(=O)O + [H]; 457.9
aminomethyl: NCCC(O)CF; NCCC([O])CF + [H]; 458.1
carbamoyl: NC(=O)CC(O)CF; NC(=O)CC([O])CF + [H]; 458.2
nitroamino: O=[N+]([O-])NCC(O)CF; [O]C(CF)CN[N+](=O)[O-] + [H]; 458.7
nitro: O=[N+]([O-])CC(O)CF; [O]C(CF)C[N+](=O)[O-] + [H]; 460.2
methylsulfonyl: CS(=O)(=O)CC(O)CF; CS(=O)(=O)CC([O])CF + [H]; 462.4
sulfooxy: O=S(=O)(O)OCC(O)CF; [O]C(CF)COS(=O)(=O)O + [H]; 464.8
dimethoxyphosphoryloxy: COP(=O)(OC)OCC(O)CF; COP(=O)(OC)OCC([O])CF + [H]; 466.0

dimethylamino: CN(C)c1ccccc1C#N; CN(C)c1c[c]ccc1C#N + [H]; 470.1
isopropyl: CC(C)c1ccccc1C#N; CC(C)c1c[c]ccc1C#N + [H]; 471.2
tert-butyl: CC(C)(C)c1ccccc1C#N; CC(C)(C)c1c[c]ccc1C#N + [H]; 471.4
amino: N#Cc1ccccc1N; N#Cc1cc[c]cc1N + [H]; 471.6
methoxy: COc1ccccc1C#N; COc1c[c]ccc1C#N + [H]; 471.7
cyclopropyl: N#Cc1ccccc1C1CC1; N#Cc1cc[c]cc1C1CC1 + [H]; 472.0
hydroxymethyl: N#Cc1ccccc1CO; N#Cc1cc[c]cc1CO + [H]; 472.1
acetamido: CC(=O)Nc1ccccc1C#N; CC(=O)Nc1c[c]ccc1C#N + [H]; 472.2
aminomethyl: N#Cc1ccccc1CN; N#Cc1cc[c]cc1CN + [H]; 472.2
ethyl: CCc1ccccc1C#N; CCc1c[c]ccc1C#N + [H]; 472.2
benzyl: N#Cc1ccccc1Cc1ccccc1; N#Cc1cc[c]cc1Cc1ccccc1 + [H]; 472.2
methyl: Cc1ccccc1C#N; Cc1c[c]ccc1C#N + [H]; 472.4
methylthio: CSc1ccccc1C#N; CSc1c[c]ccc1C#N + [H]; 472.6
vinyl: C=Cc1ccccc1C#N; C=Cc1c[c]ccc1C#N + [H]; 472.6
phenyl: N#Cc1ccccc1-c1ccccc1; N#Cc1cc[c]cc1-c1ccccc1 + [H]; 472.7
hydroxy: N#Cc1ccccc1O; N#Cc1cc[c]cc1O + [H]; 472.7
mercapto: N#Cc1ccccc1S; N#Cc1cc[c]cc1S + [H]; 473.1
H: benzonitrile (N#Cc1ccccc1); N#Cc1cc[c]cc1 + [H]; 473.4
acetyl: CC(=O)c1ccccc1C#N; CC(=O)c1c[c]ccc1C#N + [H]; 473.5
carbamoyl: N#Cc1ccccc1C(N)=O; N#Cc1cc[c]cc1C(N)=O + [H]; 473.7
bromo: N#Cc1ccccc1Br; N#Cc1cc[c]cc1Br + [H]; 473.8
acetoxy: CC(=O)Oc1ccccc1C#N; CC(=O)Oc1c[c]ccc1C#N + [H]; 474.1
ethynyl: C#Cc1ccccc1C#N; C#Cc1c[c]ccc1C#N + [H]; 474.1
chloro: N#Cc1ccccc1Cl; N#Cc1cc[c]cc1Cl + [H]; 474.1
formyl: N#Cc1ccccc1C=O; N#Cc1cc[c]cc1C=O + [H]; 474.1
fluoro: N#Cc1ccccc1F; N#Cc1cc[c]cc1F + [H]; 474.5
methoxycarbonyl: COC(=O)c1ccccc1C#N; COC(=O)c1c[c]ccc1C#N + [H]; 474.7
carboxy: N#Cc1ccccc1C(=O)O; N#Cc1cc[c]cc1C(=O)O + [H]; 475.3
methylsulfonyl: CS(=O)(=O)c1ccccc1C#N; CS(=O)(=O)c1c[c]ccc1C#N + [H]; 475.3
trifluoromethyl: N#Cc1ccccc1C(F)(F)F; N#Cc1cc[c]cc1C(F)(F)F + [H]; 476.0
cyano: N#Cc1ccccc1C#N; N#Cc1c[c]ccc1C#N + [H]; 476.4
nitro: N#Cc1ccccc1[N+](=O)[O-]; N#Cc1cc[c]cc1[N+](=O)[O-] + [H]; 477.1

**Deprotonation enthalpy**

substituent: molecule; product; deprotonation enthalpy (kJ/mol)
carbamoyl: CC(O)C(=O)OCC(N)=O; CC([O-])C(=O)OCC(N)=O; 1447.3
methylsulfonyl: CC(O)C(=O)OCS(C)(=O)=O; CC([O-])C(=O)OCS(C)(=O)=O; 1466.8
cyano: CC(O)C(=O)OCC#N; CC([O-])C(=O)OCC#N; 1485.7
nitro: CC(O)C(=O)OC[N+](=O)[O-]; CC([O-])C(=O)OC[N+](=O)[O-]; 1488.0
trifluoromethyl: CC(O)C(=O)OCC(F)(F)F; CC([O-])C(=O)OCC(F)(F)F; 1501.9
bromo: CC(O)C(=O)OCBr; CC([O-])C(=O)OCBr; 1503.1
chloro: CC(O)C(=O)OCCl; CC([O-])C(=O)OCCl; 1503.6
acetyl: CC(=O)COC(=O)C(C)O; CC(=O)COC(=O)C(C)[O-]; 1504.6
fluoro: CC(O)C(=O)OCF; CC([O-])C(=O)OCF; 1510.3
formyl: CC(O)C(=O)OCC=O; CC([O-])C(=O)OCC=O; 1514.4
aminomethyl: CC(O)C(=O)OCCN; CC([O-])C(=O)OCCN; 1515.2
methylthio: CSCOC(=O)C(C)O; CSCOC(=O)C(C)[O-]; 1517.0
acetoxy: CC(=O)OCOC(=O)C(C)O; CC(=O)OCOC(=O)C(C)[O-]; 1517.6
ethynyl: C#CCOC(=O)C(C)O; C#CCOC(=O)C(C)[O-]; 1520.5
mercapto: CC(O)C(=O)OCS; CC([O-])C(=O)OCS; 1522.0
hydroxymethyl: CC(O)C(=O)OCCO; CC([O-])C(=O)OCCO; 1523.5
acetamido: CC(=O)NCOC(=O)C(C)O; CC(=O)NCOC(=O)C(C)[O-]; 1524.6
tert-butyl: CC(O)C(=O)OCC(C)(C)C; CC([O-])C(=O)OCC(C)(C)C; 1532.7
dimethylamino: CC(O)C(=O)OCN(C)C; CC([O-])C(=O)OCN(C)C; 1533.2
methoxycarbonyl: COC(=O)COC(=O)C(C)O; COC(=O)COC(=O)C(C)[O-]; 1536.1
isopropyl: CC(C)COC(=O)C(C)O; CC(C)COC(=O)C(C)[O-]; 1536.8
hydroxy: CC(O)C(=O)OCO; CC([O-])C(=O)OCO; 1537.4
benzyl: CC(O)C(=O)OCCc1ccccc1; CC([O-])C(=O)OCCc1ccccc1; 1538.7
ethyl: CCCOC(=O)C(C)O; CCCOC(=O)C(C)[O-]; 1540.1
methyl: CCOC(=O)C(C)O; CCOC(=O)C(C)[O-]; 1541.2
phenyl: CC(O)C(=O)OCc1ccccc1; CC([O-])C(=O)OCc1ccccc1; 1542.2
methoxy: COCOC(=O)C(C)O; COCOC(=O)C(C)[O-]; 1542.6
H: COC(=O)C(C)O; COC(=O)C(C)[O-]; 1542.8
vinyl: C=CCOC(=O)C(C)O; C=CCOC(=O)C(C)[O-]; 1545.1
amino: CC(O)C(=O)OCN; CC([O-])C(=O)OCN; 1549.5
cyclopropyl: CC(O)C(=O)OCC1CC1; CC([O-])C(=O)OCC1CC1; 1550.1